# Enthalpies of isomers (computed, gas phase, 298.15 K)

## C4H8BrNO (±0.3 kcal/mol)

isomer: ΔH relative to the lowest isomer listed (kcal/mol)
CCNC(=O)CBr: 0.0
N[C@@H](CBr)CC=O: 16.0

## C8H16FNO2 (±0.2 kcal/mol)

OC[C@@H]1CCCCCN1[C@@H](O)F: 0.7
OC[C@@H]1CCCCCN1[C@H](O)F: 0.0

## C6H9N3O2 (±0.2 kcal/mol)

OCCc1nc(/C=N/O)c[nH]1: 1.6
OCCc1nc(/C=N\O)c[nH]1: 0.0

## C7H12O3S2 (±0.2 kcal/mol)

C=C(CO/C=C/SC)S(C)(=O)=O: 1.0
C=C(CO/C=C\SC)S(C)(=O)=O: 0.0

## C9H12N2 (±0.2 kcal/mol)

N[C@@H]1C[N@]1Cc1ccccc1: 2.0
N[C@@H]1C[N@@]1Cc1ccccc1: 0.0

## C12H11NO2 (±0.7 kcal/mol)

CC#C[C@@H]1COC(=O)[C@H]1c1ccncc1: 18.3
C=CC1=C[C@@H](c2ccc([N+](=O)[O-])cc2)C1: 85.7
CC(=O)O[C@@H]1C[C@H]1c1ccc(C#N)cc1: 0.2
C=CCC1=C[C@@H]1c1ccc([N+](=O)[O-])cc1: 110.9
C#C[C@@H]1CC[C@H]1c1ccc([N+](=O)[O-])cc1: 98.7
COC(=O)[C@@H]1C[C@H]1c1ccc(C#N)cc1: 0.0
C#CC[C@@H]1C[C@H]1c1ccc([N+](=O)[O-])cc1: 101.6
c1ccc(O[C@@H]2N[C@H]2c2ccco2)cc1: 32.0

## C8H16ClN (±0.2 kcal/mol)

CC(C)[C@@H]1CCC[C@@H](Cl)N1: 0.0
CC(C)[C@@H]1CCC[C@H](Cl)N1: 4.3

## C8H12F2O3S (±0.6 kcal/mol)

COC(=O)O[C@@H]1CSCC[C@H]1C(F)F: 0.0
C=C[C@@H](OC/C=C/S(C)(=O)=O)C(F)F: 59.8